Bond strengths of CC(Cl)CCN, calculated (gas phase, 298.15 K, ±1.8 kJ/mol):

| bond | radicals formed | bond dissociation enthalpy (kJ/mol) |
| --- | --- | --- |
| C-C | [CH2]C(C)Cl + [CH2]N | 345.8 |
| C-Cl | C[CH]CCN + chlorine atom ([Cl]) | 359.5 |
| C-N | [CH2]CC(C)Cl + amino radical ([NH2]) | 360.6 |
| C-C | methyl radical ([CH3]) + NCC[CH]Cl | 371.6 |
| C-C | C[CH]Cl + [CH2]CN | 372.0 |
| C-H | CC(Cl)C[CH]N + hydrogen atom ([H]) | 385.1 |
| C-H | C[C](Cl)CCN + hydrogen atom ([H]) | 402.9 |
| C-H | CC(Cl)[CH]CN + hydrogen atom ([H]) | 413.4 |
| N-H | CC(Cl)CC[NH] + hydrogen atom ([H]) | 414.8 |
| C-H | [CH2]C(Cl)CCN + hydrogen atom ([H]) | 425.6 |